## Proton affinities, computed (gas phase, 298.15 K, ±2 kJ/mol)

### NC(=O)C12CCC(C#Cc3nnno3)CC1NNC2

| ion formed | atom | proton affinity (kJ/mol) |
| --- | --- | --- |
| NC(=O)C12CCC(C#Cc3nnno3)CC1[NH2+]NC2 | N | 939 |
| NC(=O)C12CCC(C#Cc3nnno3)CC1N[NH2+]C2 | N | 929 |
| NC(=O)C12CCC(C#Cc3[nH+]nno3)CC1NNC2 | N | 901 |
| NC(=O)C12CCC(C#Cc3n[nH+]no3)CC1NNC2 | N | 788 |
| NC(=O)C12CCC(C#Cc3nn[nH+]o3)CC1NNC2 | N | 751 |

### NC(=O)C12CCCCCSC1CC2

| ion formed | atom | proton affinity (kJ/mol) |
| --- | --- | --- |
| NC(=[OH+])C12CCCCCSC1CC2 | O | 927 |
| NC(=O)C12CCCCC[SH+]C1CC2 | S | 874 |

### NC(=O)C1CC(F)CC1O

| ion formed | atom | proton affinity (kJ/mol) |
| --- | --- | --- |
| NC(=[OH+])C1CC(F)CC1O | O | 906 |

### NC(=O)C1CC1OCF

| ion formed | atom | proton affinity (kJ/mol) |
| --- | --- | --- |
| NC(=[OH+])C1CC1OCF | O | 905 |

### NC(=O)C1CC2CCCCNC2C1

| ion formed | atom | proton affinity (kJ/mol) |
| --- | --- | --- |
| NC(=O)C1CC2CCCC[NH2+]C2C1 | N | 1021 |

### NC(=O)C1CC2CCNC21

| ion formed | atom | proton affinity (kJ/mol) |
| --- | --- | --- |
| NC(=O)C1CC2CC[NH2+]C21 | N | 991 |

### NC(=O)C1CCC(Oc2ccc3oc(S)nc3c2)CNC1

| ion formed | atom | proton affinity (kJ/mol) |
| --- | --- | --- |
| NC(=O)C1CCC(Oc2ccc3oc(S)nc3c2)C[NH2+]C1 | N | 997 |
| NC(=O)C1CCC(Oc2ccc3oc(S)[nH+]c3c2)CNC1 | N | 932 |
| NC(=[OH+])C1CCC(Oc2ccc3oc(S)nc3c2)CNC1 | O | 915 |
| NC(=O)C1CCC(Oc2ccc3oc([SH2+])nc3c2)CNC1 | S | 736 |

### NC(=O)C1CCC1NO

| ion formed | atom | proton affinity (kJ/mol) |
| --- | --- | --- |
| NC(=O)C1CCC1[NH2+]O | N | 928 |
| NC(=[OH+])C1CCC1NO | O | 925 |